Dissociation curves, computed (isolated molecules, molecules kept rigid in the shapes that they have in contact, zero with the same shapes far apart, from a machine-learned potential, ±0.4 kJ/mol):

**CC(C)=O (acetone) and CF (fluoromethane), C···F**

distance (Å)  interaction energy (kJ/mol)
2.53          -7.5
2.73          -15.4
2.93          -17.1
3.13          -16.2
3.33          -14.3
3.63          -11.2
3.93          -8.6
4.43          -5.6
4.93          -3.8
5.93          -1.9
6.93          -1.2
8.93          -0.5

**CBOC and c1ccoc1 (furan), B···C**

distance (Å)  interaction energy (kJ/mol)
3.03          -5.3
3.23          -10.9
3.43          -12.2
3.63          -11.5
3.83          -10.1
4.13          -7.8
4.43          -5.8
4.93          -3.5
5.43          -2.1
6.43          -0.9
7.43          -0.5
9.43          -0.2

**OCSCBr and CC(=O)O (acetic acid), Br···H**

distance (Å)  interaction energy (kJ/mol)
2.20          -28.8
2.40          -46.1
2.60          -50.1
2.80          -47.7
3.00          -42.5
3.30          -33.6
3.60          -25.6
4.10          -15.8
4.60          -9.7
5.60          -3.9
6.60          -1.6
8.60          -0.5

**C[C@@H](O)N=O and Clc1ccccc1 (chlorobenzene), C···Cl**

distance (Å)  interaction energy (kJ/mol)
3.37          -8.5
3.57          -15.7
3.77          -17.3
3.97          -16.4
4.17          -14.5
4.47          -11.3
4.77          -8.6
5.27          -5.4
5.77          -3.4
6.77          -1.6
7.77          -0.8
9.77          -0.3

**C=C(O)CC and O=c1cccc[nH]1 (2-pyridone), H···O**

distance (Å)  interaction energy (kJ/mol)
1.35          -22.4
1.55          -52.6
1.75          -59.0
1.95          -55.4
2.15          -48.3
2.45          -36.8
2.75          -27.1
3.25          -16.0
3.75          -9.6
4.75          -3.9
5.75          -1.8
7.75          -0.6

**CC(=S)B(O)O and Nc1ccccc1 (aniline), H···C**

distance (Å)  interaction energy (kJ/mol)
1.95          -11.7
2.15          -19.8
2.35          -21.7
2.55          -20.6
2.75          -18.4
3.05          -14.6
3.35          -11.2
3.85          -7.2
4.35          -4.7
5.35          -2.1
6.35          -1.1
8.35          -0.4